## Computed conformers of C[S@@](=O)C/N=C\C#N (gas phase, atoms numbered as in the SMILES, hydrogens last, ±0.1 kcal/mol)

conformer: shape, relative energy (kcal/mol)
- 1: C1-S2-C4-N5 -61°; S2-C4-N5-C6 -86°, 0.00
- 2: C1-S2-C4-N5 -171°; S2-C4-N5-C6 95°, 1.54
- 3: C1-S2-C4-N5 65°; S2-C4-N5-C6 177°, 3.12
- 4: C1-S2-C4-N5 172°; S2-C4-N5-C6 -97°, 3.57